## Conformers of CN(C)[C@H]1NCCC[C@@H]1OC(=O)C1CCC1 (computed, gas phase, atoms numbered as in the SMILES, hydrogens last, from a machine-learned potential, ±0.004 eV)

| conformer | shape | energy above the lowest (eV) |
| --- | --- | --- |
| 1 | C1-N2-C4-N5 73°; C8-C9-O10-C11 143°; C9-O10-C11-O12 -12°; O10-C11-C13-C14 165°; N2 on C4 equatorial; O10 on C9 equatorial | 0.000 |
| 2 | C1-N2-C4-N5 -52°; C8-C9-O10-C11 144°; C9-O10-C11-O12 -15°; O10-C11-C13-C14 -67°; N2 on C4 equatorial; O10 on C9 equatorial | 0.032 |
| 3 | C1-N2-C4-N5 -179°; C8-C9-O10-C11 156°; C9-O10-C11-O12 -2°; O10-C11-C13-C14 -178°; N2 on C4 axial; O10 on C9 axial | 0.050 |
| 4 | C1-N2-C4-N5 -53°; C8-C9-O10-C11 140°; C9-O10-C11-O12 -8°; O10-C11-C13-C14 89°; N2 on C4 equatorial; O10 on C9 equatorial | 0.050 |
| 5 | C1-N2-C4-N5 -54°; C8-C9-O10-C11 139°; C9-O10-C11-O12 -9°; O10-C11-C13-C14 173°; N2 on C4 equatorial; O10 on C9 equatorial | 0.053 |